Conformers, computed (gas phase, atoms numbered as in the SMILES, hydrogens last, machine-learned potential, ±0.004 eV)

**NS(=O)(=O)[C@H]1CC[C@H]([N+](=O)[O-])[C@@H]2OCOC[C@H]2C1**

conformer	shape	ΔE (eV)
1	H19-N1-S2-O3 120°; N1-S2-C5-C6 64°; C7-C8-N9-O10 -49°; C8 on C12 equatorial; C18 on C17 equatorial	0.000
2	H19-N1-S2-O3 -129°; N1-S2-C5-C6 58°; C7-C8-N9-O10 -17°; C8 on C12 equatorial; C18 on C17 equatorial	0.000
3	H19-N1-S2-O3 5°; N1-S2-C5-C6 172°; C7-C8-N9-O10 -63°; C8 on C12 equatorial; C18 on C17 equatorial	0.005
4	H19-N1-S2-O3 133°; N1-S2-C5-C6 171°; C7-C8-N9-O10 163°; C8 on C12 equatorial; C18 on C17 equatorial	0.006
5	H19-N1-S2-O3 129°; N1-S2-C5-C6 -63°; C7-C8-N9-O10 116°; C8 on C12 equatorial; C18 on C17 equatorial	0.012

**NS(=O)(=O)[C@H]1CC[C@H]([N+](=O)[O-])[C@@H]2OCOC[C@@H]2C1**

conformer	shape	ΔE (eV)
1	H19-N1-S2-O3 -12°; N1-S2-C5-C6 66°; C7-C8-N9-O10 -8°; C8 on C12 equatorial; C18 on C17 axial	0.000
2	H19-N1-S2-O3 -118°; N1-S2-C5-C6 175°; C7-C8-N9-O10 167°; C8 on C12 equatorial; C18 on C17 axial	0.062
3	H19-N1-S2-O3 -6°; N1-S2-C5-C6 64°; C7-C8-N9-O10 -13°; C8 on C12 equatorial; C18 on C17 axial	0.063
4	H19-N1-S2-O3 -5°; N1-S2-C5-C6 54°; C7-C8-N9-O10 172°; C8 on C12 equatorial; C18 on C17 axial	0.095

**CN(C)c1ccc2nc(C#N)ncc2c1[N+](=O)[O-]**

conformer	shape	ΔE (eV)
1	C1-N2-C4-C5 151°; C14-C15-N16-O17 -54°	0.000
2	C1-N2-C4-C5 -98°; C14-C15-N16-O17 98°	0.108